Tautomers (computed, gas phase, 298.15 K, machine-learned potential, ±0.6 kcal/mol):

| tautomer A | tautomer B | ΔH (A to B) (kcal/mol) | ΔG (A to B) (kcal/mol) | B at equilibrium (%) |
| --- | --- | --- | --- | --- |
| CN(C)C=C(O)OC(=O)CS(C)(=O)=O | CN(C)CC(=O)OC(=O)CS(C)(=O)=O | -18.3 | -17.6 | >99 |
| CN(C)C=C(O)OC(O)=CS(C)(=O)=O | CN(C)CC(=O)OC(=O)CS(C)(=O)=O | -30.4 | -30.2 | >99 |
| CN(C)CC(=O)OC(O)=CS(C)(=O)=O | CN(C)CC(=O)OC(=O)CS(C)(=O)=O | -13.0 | -12.7 | >99 |